## Binding of pairs of molecules, computed (isolated molecules, best geometry found, against the relaxed molecules far apart, from a machine-learned potential, ±0.1 kcal/mol)

| pair | binding energy (kcal/mol) | closest contact |
| --- | --- | --- |
| CSCC1CC1 with C=C | 2.3 | H···H 2.68 Å |
| N/N=C/CCO with FC(F)F | 2.3 | N···H 2.42 Å |
| NCC([SiH3])=C=O with CC(=O)O | 3.5 | C···H 2.21 Å |
| F with Clc1ccccc1 | 4.1 | H···Cl 2.27 Å |
| CO[C@@H]1CCN1 with c1ccncc1 | 5.4 | H···N 2.17 Å |
| C=CC=S with CCO | 5.5 | H···H 2.29 Å |
| C=C/C=N/F with C1CCOC1 | 5.7 | H···O 2.11 Å |
| O/N=C/[SiH3] with Fc1ccccc1 | 5.7 | H···F 1.98 Å |
| C[S@@](=O)CC=O with CSC | 6.3 | O···H 2.43 Å |
| NC[C@@H]1CN1 with CC#N | 6.6 | H···N 2.40 Å |
| C=C/C(C)=N/C with NC=O | 8.9 | N···H 1.98 Å |
| O=c1cc[nH]c(=O)[nH]1 with OCCO | 11.9 | H···O 1.78 Å |

22
CSCC1CC1 and C=C, binding energy 2.3 kcal/mol
C 2.597 -0.137 1.618
S 1.702 -0.409 0.080
C 0.477 0.916 0.208
C -0.537 0.728 1.299
C -1.702 -0.182 1.055
C -1.912 1.307 1.106
H 3.436 -0.829 1.626
H 2.980 0.882 1.662
H 1.970 -0.336 2.483
H -0.023 0.926 -0.762
H 1.007 1.863 0.319
H -0.149 0.754 2.308
H -1.751 -0.661 0.088
H -2.070 -0.774 1.878
H -2.417 1.722 1.965
H -2.107 1.816 0.174
C -0.603 -1.701 -2.493
C 0.099 -0.825 -3.209
H -1.577 -2.042 -2.817
H -0.217 -2.101 -1.566
H 1.076 -0.493 -2.883
H -0.279 -0.423 -4.139

19
N/N=C/CCO and FC(F)F, binding energy 2.3 kcal/mol
N 1.572 -1.716 0.959
N 0.921 -0.533 0.642
C 1.149 -0.035 -0.509
C 0.528 1.264 -0.903
C -0.458 1.103 -2.044
O 0.264 0.605 -3.165
H 0.994 -2.238 1.599
H 1.787 -2.277 0.141
H 1.783 -0.547 -1.234
H 1.303 1.965 -1.216
H 0.013 1.685 -0.039
H -1.249 0.406 -1.753
H -0.914 2.068 -2.276
H -0.353 0.456 -3.883
F -2.358 -0.268 1.791
C -1.414 -0.400 2.723
F -1.922 0.003 3.887
F -1.121 -1.701 2.830
H -0.527 0.159 2.451

21
NCC([SiH3])=C=O and CC(=O)O, binding energy 3.5 kcal/mol
N -1.310 1.914 -2.091
C -0.989 0.742 -1.278
C -0.727 1.144 0.168
Si -2.067 1.189 1.437
C 0.413 1.736 0.471
O 1.411 2.230 0.782
H -2.174 2.335 -1.776
H -1.449 1.638 -3.055
H -0.097 0.274 -1.691
H -1.779 -0.016 -1.267
H -2.542 -0.182 1.707
H -3.215 1.977 0.941
H -1.539 1.792 2.674
C 2.670 -2.796 0.407
C 1.778 -1.629 0.115
O 1.929 -0.844 -0.788
O 0.767 -1.540 0.996
H 3.392 -2.910 -0.393
H 3.188 -2.617 1.348
H 2.078 -3.700 0.523
H 0.263 -0.736 0.769